Bond strengths (computed, isolated molecules, 298.15 K, ±0.03 eV):

CC(C)(C)CC(C)(C)C1(C(F)(F)F)CCNc2n[nH]nc2C1NO:

{"bond": "C-C", "radicals_formed": "methyl radical, [CH3] + C[C](C)CC(C)(C)C1(C(F)(F)F)CCNc2n[nH]nc2C1NO", "bond_dissociation_enthalpy_ev": 3.507}
{"bond": "C-C", "radicals_formed": "tert-butyl radical, C[C](C)C + [CH2]C(C)(C)C1(C(F)(F)F)CCNc2n[nH]nc2C1NO", "bond_dissociation_enthalpy_ev": 3.333}
{"bond": "C-C", "radicals_formed": "[CH2]C(C)(C)C + C[C](C)C1(C(F)(F)F)CCNc2n[nH]nc2C1NO", "bond_dissociation_enthalpy_ev": 2.884}
{"bond": "C-C", "radicals_formed": "C[C](CC(C)(C)C)C1(C(F)(F)F)CCNc2n[nH]nc2C1NO + methyl radical, [CH3]", "bond_dissociation_enthalpy_ev": 3.086}
{"bond": "C-C", "radicals_formed": "C[C](C)CC(C)(C)C + ONC1[C](C(F)(F)F)CCNc2n[nH]nc21", "bond_dissociation_enthalpy_ev": 2.657}
{"bond": "C-C", "radicals_formed": "CC(C)(C)CC(C)(C)[C]1CCNc2n[nH]nc2C1NO + F[C](F)F", "bond_dissociation_enthalpy_ev": 3.401}
{"bond": "C-F", "radicals_formed": "CC(C)(C)CC(C)(C)C1([C](F)F)CCNc2n[nH]nc2C1NO + fluorine atom, [F]", "bond_dissociation_enthalpy_ev": 5.208}
{"bond": "C-N", "radicals_formed": "CC(C)(C)CC(C)(C)C1(C(F)(F)F)[CH]c2n[nH]nc2NCC1 + [NH]O", "bond_dissociation_enthalpy_ev": 2.290}
{"bond": "N-O", "radicals_formed": "CC(C)(C)CC(C)(C)C1(C(F)(F)F)CCNc2n[nH]nc2C1[NH] + hydroxyl radical, [OH]", "bond_dissociation_enthalpy_ev": 2.643}
{"bond": "C-H", "radicals_formed": "[CH2]C(C)(C)CC(C)(C)C1(C(F)(F)F)CCNc2n[nH]nc2C1NO + hydrogen atom, [H]", "bond_dissociation_enthalpy_ev": 4.362}
{"bond": "C-H", "radicals_formed": "CC(C)(C)[CH]C(C)(C)C1(C(F)(F)F)CCNc2n[nH]nc2C1NO + hydrogen atom, [H]", "bond_dissociation_enthalpy_ev": 4.194}
{"bond": "C-H", "radicals_formed": "[CH2]C(C)(CC(C)(C)C)C1(C(F)(F)F)CCNc2n[nH]nc2C1NO + hydrogen atom, [H]", "bond_dissociation_enthalpy_ev": 4.322}
{"bond": "C-H", "radicals_formed": "CC(C)(C)CC(C)(C)C1(C(F)(F)F)[CH]CNc2n[nH]nc2C1NO + hydrogen atom, [H]", "bond_dissociation_enthalpy_ev": 4.238}
{"bond": "C-H", "radicals_formed": "CC(C)(C)CC(C)(C)C1(C(F)(F)F)C[CH]Nc2n[nH]nc2C1NO + hydrogen atom, [H]", "bond_dissociation_enthalpy_ev": 3.880}
{"bond": "N-H", "radicals_formed": "CC(C)(C)CC(C)(C)C1(C(F)(F)F)CC[N]c2n[nH]nc2C1NO + hydrogen atom, [H]", "bond_dissociation_enthalpy_ev": 3.841}
{"bond": "N-H", "radicals_formed": "CC(C)(C)CC(C)(C)C1(C(F)(F)F)CCNC2=N[N]N=C2C1NO + hydrogen atom, [H]", "bond_dissociation_enthalpy_ev": 3.814}
{"bond": "C-H", "radicals_formed": "CC(C)(C)CC(C)(C)C1(C(F)(F)F)CCNc2n[nH]nc2[C]1NO + hydrogen atom, [H]", "bond_dissociation_enthalpy_ev": 3.650}
{"bond": "N-H", "radicals_formed": "CC(C)(C)CC(C)(C)C1(C(F)(F)F)CCNc2n[nH]nc2C1[N]O + hydrogen atom, [H]", "bond_dissociation_enthalpy_ev": 3.500}
{"bond": "O-H", "radicals_formed": "CC(C)(C)CC(C)(C)C1(C(F)(F)F)CCNc2n[nH]nc2C1N[O] + hydrogen atom, [H]", "bond_dissociation_enthalpy_ev": 3.298}

CC(C)(C)CC(C)(C)c1c(F)ncnc1CSC1CCCC1:

{"bond": "C-C", "radicals_formed": "methyl radical, [CH3] + C[C](C)CC(C)(C)c1c(F)ncnc1CSC1CCCC1", "bond_dissociation_enthalpy_ev": 3.584}
{"bond": "C-C", "radicals_formed": "tert-butyl radical, C[C](C)C + [CH2]C(C)(C)c1c(F)ncnc1CSC1CCCC1", "bond_dissociation_enthalpy_ev": 3.471}
{"bond": "C-C", "radicals_formed": "[CH2]C(C)(C)C + C[C](C)c1c(F)ncnc1CSC1CCCC1", "bond_dissociation_enthalpy_ev": 2.975}
{"bond": "C-C", "radicals_formed": "C[C](CC(C)(C)C)c1c(F)ncnc1CSC1CCCC1 + methyl radical, [CH3]", "bond_dissociation_enthalpy_ev": 3.035}
{"bond": "C-C", "radicals_formed": "C[C](C)CC(C)(C)C + Fc1[c]c(CSC2CCCC2)ncn1", "bond_dissociation_enthalpy_ev": 3.948}
{"bond": "C-F", "radicals_formed": "CC(C)(C)CC(C)(C)c1[c]ncnc1CSC1CCCC1 + fluorine atom, [F]", "bond_dissociation_enthalpy_ev": 5.242}
{"bond": "C-C", "radicals_formed": "CC(C)(C)CC(C)(C)c1[c]ncnc1F + [CH2]SC1CCCC1", "bond_dissociation_enthalpy_ev": 3.699}
{"bond": "C-S", "radicals_formed": "[CH2]c1ncnc(F)c1C(C)(C)CC(C)(C)C + [S]C1CCCC1", "bond_dissociation_enthalpy_ev": 2.840}
{"bond": "C-S", "radicals_formed": "CC(C)(C)CC(C)(C)c1c(F)ncnc1C[S] + [CH]1CCCC1", "bond_dissociation_enthalpy_ev": 3.142}
{"bond": "C-H", "radicals_formed": "[CH2]C(C)(C)CC(C)(C)c1c(F)ncnc1CSC1CCCC1 + hydrogen atom, [H]", "bond_dissociation_enthalpy_ev": 4.351}
{"bond": "C-H", "radicals_formed": "CC(C)(C)[CH]C(C)(C)c1c(F)ncnc1CSC1CCCC1 + hydrogen atom, [H]", "bond_dissociation_enthalpy_ev": 4.155}
{"bond": "C-H", "radicals_formed": "[CH2]C(C)(CC(C)(C)C)c1c(F)ncnc1CSC1CCCC1 + hydrogen atom, [H]", "bond_dissociation_enthalpy_ev": 4.304}
{"bond": "C-H", "radicals_formed": "CC(C)(C)CC(C)(C)c1c(F)n[c]nc1CSC1CCCC1 + hydrogen atom, [H]", "bond_dissociation_enthalpy_ev": 4.742}
{"bond": "C-H", "radicals_formed": "CC(C)(C)CC(C)(C)c1c(F)ncnc1[CH]SC1CCCC1 + hydrogen atom, [H]", "bond_dissociation_enthalpy_ev": 3.598}
{"bond": "C-H", "radicals_formed": "CC(C)(C)CC(C)(C)c1c(F)ncnc1CS[C]1CCCC1 + hydrogen atom, [H]", "bond_dissociation_enthalpy_ev": 3.919}
{"bond": "C-H", "radicals_formed": "CC(C)(C)CC(C)(C)c1c(F)ncnc1CSC1[CH]CCC1 + hydrogen atom, [H]", "bond_dissociation_enthalpy_ev": 4.128}
{"bond": "C-H", "radicals_formed": "CC(C)(C)CC(C)(C)c1c(F)ncnc1CSC1C[CH]CC1 + hydrogen atom, [H]", "bond_dissociation_enthalpy_ev": 4.143}

CC(C)(C)CC(C)(C)c1nc[nH]c1C(Nc1nnco1)[Si](C)(C)C:

{"bond": "C-C", "radicals_formed": "methyl radical, [CH3] + C[C](C)CC(C)(C)c1nc[nH]c1C(Nc1nnco1)[Si](C)(C)C", "bond_dissociation_enthalpy_ev": 3.568}
{"bond": "C-C", "radicals_formed": "tert-butyl radical, C[C](C)C + [CH2]C(C)(C)c1nc[nH]c1C(Nc1nnco1)[Si](C)(C)C", "bond_dissociation_enthalpy_ev": 3.528}
{"bond": "C-C", "radicals_formed": "[CH2]C(C)(C)C + C[C](C)c1nc[nH]c1C(Nc1nnco1)[Si](C)(C)C", "bond_dissociation_enthalpy_ev": 3.133}
{"bond": "C-C", "radicals_formed": "C[C](CC(C)(C)C)c1nc[nH]c1C(Nc1nnco1)[Si](C)(C)C + methyl radical, [CH3]", "bond_dissociation_enthalpy_ev": 3.134}
{"bond": "C-C", "radicals_formed": "C[C](C)CC(C)(C)C + C[Si](C)(C)C(Nc1nnco1)c1[c]nc[nH]1", "bond_dissociation_enthalpy_ev": 4.306}
{"bond": "C-C", "radicals_formed": "CC(C)(C)CC(C)(C)c1[c][nH]cn1 + C[Si](C)(C)[CH]Nc1nnco1", "bond_dissociation_enthalpy_ev": 4.417}
{"bond": "C-N", "radicals_formed": "CC(C)(C)CC(C)(C)c1nc[nH]c1[CH][Si](C)(C)C + [NH]c1nnco1", "bond_dissociation_enthalpy_ev": 2.681}
{"bond": "C-N", "radicals_formed": "CC(C)(C)CC(C)(C)c1nc[nH]c1C([NH])[Si](C)(C)C + [c]1nnco1", "bond_dissociation_enthalpy_ev": 4.964}
{"bond": "C-Si", "radicals_formed": "CC(C)(C)CC(C)(C)c1nc[nH]c1[CH]Nc1nnco1 + C[Si](C)C", "bond_dissociation_enthalpy_ev": 3.369}
{"bond": "C-Si", "radicals_formed": "C[Si](C)C(Nc1nnco1)c1[nH]cnc1C(C)(C)CC(C)(C)C + methyl radical, [CH3]", "bond_dissociation_enthalpy_ev": 4.027}
{"bond": "C-H", "radicals_formed": "[CH2]C(C)(C)CC(C)(C)c1nc[nH]c1C(Nc1nnco1)[Si](C)(C)C + hydrogen atom, [H]", "bond_dissociation_enthalpy_ev": 4.445}
{"bond": "C-H", "radicals_formed": "CC(C)(C)[CH]C(C)(C)c1nc[nH]c1C(Nc1nnco1)[Si](C)(C)C + hydrogen atom, [H]", "bond_dissociation_enthalpy_ev": 4.221}
{"bond": "C-H", "radicals_formed": "[CH2]C(C)(CC(C)(C)C)c1nc[nH]c1C(Nc1nnco1)[Si](C)(C)C + hydrogen atom, [H]", "bond_dissociation_enthalpy_ev": 4.340}
{"bond": "C-H", "radicals_formed": "CC(C)(C)CC(C)(C)c1n[c][nH]c1C(Nc1nnco1)[Si](C)(C)C + hydrogen atom, [H]", "bond_dissociation_enthalpy_ev": 5.043}
{"bond": "N-H", "radicals_formed": "CC(C)(C)CC(C)(C)C1=C(C(Nc2nnco2)[Si](C)(C)C)[N]C=N1 + hydrogen atom, [H]", "bond_dissociation_enthalpy_ev": 4.082}
{"bond": "C-H", "radicals_formed": "CC(C)(C)CC(C)(C)c1nc[nH]c1[C](Nc1nnco1)[Si](C)(C)C + hydrogen atom, [H]", "bond_dissociation_enthalpy_ev": 3.878}
{"bond": "N-H", "radicals_formed": "CC(C)(C)CC(C)(C)c1nc[nH]c1C([N]c1nnco1)[Si](C)(C)C + hydrogen atom, [H]", "bond_dissociation_enthalpy_ev": 3.895}
{"bond": "C-H", "radicals_formed": "CC(C)(C)CC(C)(C)c1nc[nH]c1C(Nc1nn[c]o1)[Si](C)(C)C + hydrogen atom, [H]", "bond_dissociation_enthalpy_ev": 5.243}
{"bond": "C-H", "radicals_formed": "[CH2][Si](C)(C)C(Nc1nnco1)c1[nH]cnc1C(C)(C)CC(C)(C)C + hydrogen atom, [H]", "bond_dissociation_enthalpy_ev": 4.358}

CC(C)(C)CC(C)(CC=Nc1nn[nH]n1)c1ccccc1:

{"bond": "C-C", "radicals_formed": "methyl radical, [CH3] + C[C](C)CC(C)(CC=Nc1nn[nH]n1)c1ccccc1", "bond_dissociation_enthalpy_ev": 3.568}
{"bond": "C-C", "radicals_formed": "tert-butyl radical, C[C](C)C + [CH2]C(C)(CC=Nc1nn[nH]n1)c1ccccc1", "bond_dissociation_enthalpy_ev": 3.570}
{"bond": "C-C", "radicals_formed": "[CH2]C(C)(C)C + C[C](CC=Nc1nn[nH]n1)c1ccccc1", "bond_dissociation_enthalpy_ev": 3.084}
{"bond": "C-C", "radicals_formed": "CC(C)(C)C[C](CC=Nc1nn[nH]n1)c1ccccc1 + methyl radical, [CH3]", "bond_dissociation_enthalpy_ev": 3.140}
{"bond": "C-C", "radicals_formed": "C[C](CC(C)(C)C)c1ccccc1 + [CH2]C=Nc1nn[nH]n1", "bond_dissociation_enthalpy_ev": 2.497}
{"bond": "C-C", "radicals_formed": "[CH2]C(C)(CC(C)(C)C)c1ccccc1 + [CH]=Nc1nn[nH]n1", "bond_dissociation_enthalpy_ev": 4.095}
{"bond": "C-N", "radicals_formed": "CC(C)(C)CC(C)(CC=[N])c1ccccc1 + [c]1nn[nH]n1", "bond_dissociation_enthalpy_ev": 4.346}
{"bond": "C-C", "radicals_formed": "C[C](CC=Nc1nn[nH]n1)CC(C)(C)C + phenyl radical, [c]1ccccc1", "bond_dissociation_enthalpy_ev": 4.067}
{"bond": "C-H", "radicals_formed": "[CH2]C(C)(C)CC(C)(CC=Nc1nn[nH]n1)c1ccccc1 + hydrogen atom, [H]", "bond_dissociation_enthalpy_ev": 4.454}
{"bond": "C-H", "radicals_formed": "CC(C)(C)[CH]C(C)(CC=Nc1nn[nH]n1)c1ccccc1 + hydrogen atom, [H]", "bond_dissociation_enthalpy_ev": 4.212}
{"bond": "C-H", "radicals_formed": "[CH2]C(CC=Nc1nn[nH]n1)(CC(C)(C)C)c1ccccc1 + hydrogen atom, [H]", "bond_dissociation_enthalpy_ev": 4.398}
{"bond": "C-H", "radicals_formed": "CC(C)(C)CC(C)([CH]C=Nc1nn[nH]n1)c1ccccc1 + hydrogen atom, [H]", "bond_dissociation_enthalpy_ev": 3.768}
{"bond": "C-H", "radicals_formed": "CC(C)(C)CC(C)(C[C]=Nc1nn[nH]n1)c1ccccc1 + hydrogen atom, [H]", "bond_dissociation_enthalpy_ev": 4.338}
{"bond": "N-H", "radicals_formed": "CC(C)(C)CC(C)(CC=NC1=N[N]N=N1)c1ccccc1 + hydrogen atom, [H]", "bond_dissociation_enthalpy_ev": 4.494}
{"bond": "C-H", "radicals_formed": "CC(C)(C)CC(C)(CC=Nc1nn[nH]n1)c1[c]cccc1 + hydrogen atom, [H]", "bond_dissociation_enthalpy_ev": 4.809}
{"bond": "C-H", "radicals_formed": "CC(C)(C)CC(C)(CC=Nc1nn[nH]n1)c1c[c]ccc1 + hydrogen atom, [H]", "bond_dissociation_enthalpy_ev": 4.874}
{"bond": "C-H", "radicals_formed": "CC(C)(C)CC(C)(CC=Nc1nn[nH]n1)c1cc[c]cc1 + hydrogen atom, [H]", "bond_dissociation_enthalpy_ev": 4.905}